Bond strengths (computed, gas phase, 298.15 K, machine-learned potential, ±0.4 kcal/mol)

C1=C(C2CC2)CC1:

bond: radicals formed, bond dissociation enthalpy (kcal/mol)
C-C: [C]1=CCC1 + [CH]1CC1, 113.2
C-H: [C]1=C(C2CC2)CC1 + [H] (hydrogen atom), 111.6
C-H: [CH]1CC1C1=CCC1 + [H] (hydrogen atom), 108.7
C-H: C1=C([C]2CC2)CC1 + [H] (hydrogen atom), 95.1
C-H: [CH]1CC=C1C1CC1 + [H] (hydrogen atom), 90.9
C-H: [CH]1C=C(C2CC2)C1 + [H] (hydrogen atom), 89.8

CC(C)(Br)CS:

C-H: [CH2]C(C)(Br)CS + [H] (hydrogen atom), 99.7
C-H: CC(C)(Br)[CH]S + [H] (hydrogen atom), 92.4
C-C: [CH3] (methyl radical) + C[C](Br)CS, 87.0
S-H: CC(C)(Br)C[S] + [H] (hydrogen atom), 86.7
C-C: C[C](C)Br + [CH2]S, 81.9
C-S: [CH2]C(C)(C)Br + [SH] (sulfanyl radical), 72.7
C-Br: C[C](C)CS + [Br] (bromine atom), 69.0

c1nsc2c1CCC2:

C-H: [c]1nsc2c1CCC2 + [H] (hydrogen atom), 110.2
C-H: [CH]1Cc2cnsc2C1 + [H] (hydrogen atom), 97.2
C-H: [CH]1CCc2sncc21 + [H] (hydrogen atom), 89.4
C-H: [CH]1CCc2cnsc21 + [H] (hydrogen atom), 85.9